**Calculated proton affinities of c1cc2ncsc2cn1 (isolated molecules, 298.15 K, ±0.02 eV)**

ion formed,atom,proton affinity (eV)
c1cc2ncsc2c[nH+]1,N,9.652
c1cc2[nH+]csc2cn1,N,9.162